Computed conformers (gas phase, atoms numbered as in the SMILES, hydrogens last, ±0.4 kJ/mol):

C[Si](C)(C)/C=N\Cc1ccc(F)cc1:

| conformer | shape | energy above the lowest (kJ/mol) |
| --- | --- | --- |
| 1 | C1-Si2-C5-N6 -64°; C5-N6-C7-C8 -119°; N6-C7-C8-C9 -39° | 0.00 |
| 2 | C1-Si2-C5-N6 170°; C5-N6-C7-C8 -109°; N6-C7-C8-C9 -13° | 0.55 |
| 3 | C1-Si2-C5-N6 -57°; C5-N6-C7-C8 114°; N6-C7-C8-C9 -29° | 0.61 |
| 4 | C1-Si2-C5-N6 -66°; C5-N6-C7-C8 -115°; N6-C7-C8-C9 -147° | 0.62 |

C[Si](C)(C)/C=N/Cc1ccc(N)cc1:

| conformer | shape | energy above the lowest (kJ/mol) |
| --- | --- | --- |
| 1 | C1-Si2-C5-N6 -114°; C5-N6-C7-C8 -117°; N6-C7-C8-C9 -69°; C10-C11-N12-H29 156° | 0.00 |
| 2 | C1-Si2-C5-N6 -170°; C5-N6-C7-C8 -121°; N6-C7-C8-C9 -58°; C10-C11-N12-H29 156° | 1.20 |
| 3 | C1-Si2-C5-N6 1°; C5-N6-C7-C8 -118°; N6-C7-C8-C9 41°; C10-C11-N12-H29 156° | 1.61 |
| 4 | C1-Si2-C5-N6 61°; C5-N6-C7-C8 121°; N6-C7-C8-C9 -20°; C10-C11-N12-H29 156° | 2.43 |
| 5 | C1-Si2-C5-N6 -61°; C5-N6-C7-C8 -125°; N6-C7-C8-C9 -14°; C10-C11-N12-H29 155° | 3.18 |

C[Si](C)(C)/C=N\Cc1ccc(N)cc1:

| conformer | shape | energy above the lowest (kJ/mol) |
| --- | --- | --- |
| 1 | C1-Si2-C5-N6 53°; C5-N6-C7-C8 -108°; N6-C7-C8-C9 -164°; C10-C11-N12-H29 28° | 0.00 |
| 2 | C1-Si2-C5-N6 171°; C5-N6-C7-C8 -107°; N6-C7-C8-C9 168°; C10-C11-N12-H29 29° | 0.26 |
| 3 | C1-Si2-C5-N6 -39°; C5-N6-C7-C8 -77°; N6-C7-C8-C9 149°; C10-C11-N12-H29 157° | 1.94 |

C[Si](C)(C)/C=N/Cc1cccs1:

| conformer | shape | energy above the lowest (kJ/mol) |
| --- | --- | --- |
| 1 | C1-Si2-C5-N6 120°; C5-N6-C7-C8 -122°; N6-C7-C8-C9 140° | 0.00 |
| 2 | C1-Si2-C5-N6 105°; C5-N6-C7-C8 113°; N6-C7-C8-C9 127° | 0.95 |
| 3 | C1-Si2-C5-N6 -175°; C5-N6-C7-C8 119°; N6-C7-C8-C9 -137° | 1.33 |
| 4 | C1-Si2-C5-N6 -127°; C5-N6-C7-C8 -117°; N6-C7-C8-C9 -90° | 1.80 |
| 5 | C1-Si2-C5-N6 50°; C5-N6-C7-C8 -122°; N6-C7-C8-C9 -26° | 4.19 |

C[Si](C)(C)/C=N\Cc1cccs1:

| conformer | shape | energy above the lowest (kJ/mol) |
| --- | --- | --- |
| 1 | C1-Si2-C5-N6 -64°; C5-N6-C7-C8 -118°; N6-C7-C8-C9 146° | 0.00 |
| 2 | C1-Si2-C5-N6 173°; C5-N6-C7-C8 -106°; N6-C7-C8-C9 -1° | 0.82 |
| 3 | C1-Si2-C5-N6 -86°; C5-N6-C7-C8 77°; N6-C7-C8-C9 -147° | 2.50 |

C[Si](C)(C)C/N=C/C1CC1:

| conformer | shape | energy above the lowest (kJ/mol) |
| --- | --- | --- |
| 1 | C1-Si2-C5-N6 61°; Si2-C5-N6-C7 -108°; N6-C7-C8-C9 147° | 0.00 |
| 2 | C1-Si2-C5-N6 -61°; Si2-C5-N6-C7 -108°; N6-C7-C8-C9 -40° | 0.90 |
| 3 | C1-Si2-C5-N6 -177°; Si2-C5-N6-C7 111°; N6-C7-C8-C9 46° | 1.03 |